Computed enthalpies of isomers (gas phase, 298.15 K)

C9H17NO (±0.02 eV)

{"isomer": "C1CC[C@H]2CNCO[C@H]2CC1", "enthalpy_above_the_lowest_of_these_ev": 0.000}
{"isomer": "C1CC[C@H]2COCNC[C@@H]2C1", "enthalpy_above_the_lowest_of_these_ev": 0.059}

C9H8ClNO2 (±0.02 eV)

{"isomer": "CC(=O)c1cc(Cl)ccc1C(N)=O", "enthalpy_above_the_lowest_of_these_ev": 0.000}
{"isomer": "N#C[C@](O)(Cl)COc1ccccc1", "enthalpy_above_the_lowest_of_these_ev": 1.543}

C17H34N4O2S (±0.015 eV)

{"isomer": "CN1NCCC[C@](CN)(N(C)C)[C@@H]1S(=O)(=O)[C@H]1CCC[C@H]2CC[C@H]21", "enthalpy_above_the_lowest_of_these_ev": 0.000}
{"isomer": "CN1NCCC[C@](CN)(N(C)C)[C@@H]1S(=O)(=O)[C@H]1CCC[C@H]2CC[C@@H]21", "enthalpy_above_the_lowest_of_these_ev": 0.015}
{"isomer": "CN1NCCC[C@](CN)(N(C)C)[C@H]1S(=O)(=O)[C@H]1CCC[C@H]2CC[C@@H]21", "enthalpy_above_the_lowest_of_these_ev": 0.064}
{"isomer": "CN1NCCC[C@](CN)(N(C)C)[C@H]1S(=O)(=O)[C@H]1CCC[C@@H]2CC[C@H]21", "enthalpy_above_the_lowest_of_these_ev": 0.200}

C10H12O2 (±0.01 eV)

{"isomer": "C=C/C=C(/C(C)=O)C(=O)C(=C)C", "enthalpy_above_the_lowest_of_these_ev": 0.000}
{"isomer": "C=C/C=C(\\C(C)=O)C(=O)C(=C)C", "enthalpy_above_the_lowest_of_these_ev": 0.078}

C20H22N2O2 (±0.015 eV)

{"isomer": "c1ccc2cc(CCC[C@@H]3C[C@H](COc4ncon4)C3)ccc2c1", "enthalpy_above_the_lowest_of_these_ev": 0.000}
{"isomer": "c1ccc2cc(CCC[C@@H]3C[C@@H](COc4ncon4)C3)ccc2c1", "enthalpy_above_the_lowest_of_these_ev": 0.007}

C7H12N2O (±0.009 eV)

{"isomer": "CC(=O)/N=C/C=C/N(C)C", "enthalpy_above_the_lowest_of_these_ev": 0.000}
{"isomer": "CC(=O)/N=C\\C=C\\N(C)C", "enthalpy_above_the_lowest_of_these_ev": 0.087}
{"isomer": "CC(=O)/N=C/C=C\\N(C)C", "enthalpy_above_the_lowest_of_these_ev": 0.219}
{"isomer": "CC(=O)/N=C\\C=C/N(C)C", "enthalpy_above_the_lowest_of_these_ev": 0.341}

C13H15N (±0.01 eV)

{"isomer": "CC#CC/C(Cc1ccccc1)=N\\C", "enthalpy_above_the_lowest_of_these_ev": 0.000}
{"isomer": "CC#CC/C(Cc1ccccc1)=N/C", "enthalpy_above_the_lowest_of_these_ev": 0.002}

C6H9ClS (±0.008 eV)

{"isomer": "C=CCS/C=C\\CCl", "enthalpy_above_the_lowest_of_these_ev": 0.000}
{"isomer": "C=CCS/C=C/CCl", "enthalpy_above_the_lowest_of_these_ev": 0.008}